Calculated conformers of NS(=O)(=O)[C@H]1CC[C@H]2CNCC[C@@H](NO)[C@@H]21 (isolated molecules, atoms numbered as in the SMILES, hydrogens last, machine-learned potential, ±0.1 kcal/mol)

conformer: shape, energy above the lowest (kcal/mol)
1: H17-N1-S2-O3 -8°; N1-S2-C5-C6 68°; C12-C13-N14-O15 55°; C13-N14-O15-H34 108°; hydrogen bond O15-H···O4 1.95 Å, 0.00
2: H17-N1-S2-O3 8°; N1-S2-C5-C6 -61°; C12-C13-N14-O15 55°; C13-N14-O15-H34 106°; hydrogen bond O15-H···O4 1.90 Å, 1.36
3: H17-N1-S2-O3 125°; N1-S2-C5-C6 -55°; C12-C13-N14-O15 54°; C13-N14-O15-H34 109°; hydrogen bond O15-H···O4 1.95 Å, 1.74
4: H17-N1-S2-O3 -43°; N1-S2-C5-C6 147°; C12-C13-N14-O15 55°; C13-N14-O15-H34 98°; hydrogen bond O15-H···O3 1.85 Å, 2.03
5: H17-N1-S2-O3 138°; N1-S2-C5-C6 -68°; C12-C13-N14-O15 70°; C13-N14-O15-H34 -128°; hydrogen bond N14-H···O4 2.05 Å, 3.83